# Computed isomers (isolated molecules, 298.15 K)

## C8H6N2O2 (±0.02 eV)

isomer                    relative enthalpy (eV)
N#Cc1ccc(NC(=O)O)cc1      0.000
N#CCc1ncccc1C(=O)O        0.572
CC(=O)Oc1cncc(C#N)c1      1.078
COC(=O)c1ccc(C#N)cn1      1.120
COC(=O)c1cnccc1C#N        1.198
N#CC[C@@](O)(C#N)c1ccco1  2.361

## C8H16N4O2Si (±0.03 eV)

isomer                           relative enthalpy (eV)
COC(=O)CNc1cnn([Si](C)(C)C)n1    0.000
CC(C)C[Si@@](C)(CC(N)=O)c1nnon1  1.765
C=CC[Si](C)(C)c1nnoc1NNCO        3.364
C[Si](C)(C)/C=C/N(O)c1nonc1CN    4.279

## C6H12O3S (±0.02 eV)

isomer                relative enthalpy (eV)
O=C(CS)C[C@@H](O)CCO  0.000
O=C(CCCO)C[C@@H](O)S  0.058
COCCC(=O)C[C@@H](O)S  0.487
COC[C@@H](O)CC(=O)CS  0.510

## C13H15BrN4O (±0.013 eV)

isomer                                        relative enthalpy (eV)
O=C(Nc1nc2ccccc2[nH]1)N[C@@H]1CC[C@H](Br)C1   0.000
O=C(Nc1nc2ccccc2[nH]1)N[C@@H]1CC[C@@H](Br)C1  0.048

## C9H7N5OS2 (±0.012 eV)

isomer                       relative enthalpy (eV)
C=COc1ncc(/N=C/c2csnn2)nc1S  0.000
C=COc1ncc(/N=C\c2csnn2)nc1S  0.275

## C7H7NO2 (±0.009 eV)

isomer               relative enthalpy (eV)
N#CC/C=C/C=C/C(=O)O  0.000
N#CC/C=C/C=C\C(=O)O  0.086
N#CC/C=C\C=C\C(=O)O  0.103
N#CC/C=C\C=C/C(=O)O  0.186

## C3H6N2O2 (±0.014 eV)

isomer                   relative enthalpy (eV)
CC(=O)NC(N)=O            0.000
N[C@@H]1C(=O)N[C@@H]1O   1.733
N#CC(O)(O)CN             1.804
NC(=O)N[C@@H]1CO1        1.917
NC(=O)[C@@H]1O[C@H]1N    1.948
C/C(=N\O)C(N)=O          2.305
COC(=O)/C=N\N            2.467
CC(=O)N/C=N/O            2.598
C[C@@H](N=O)C(N)=O       3.160
NC/C(C=O)=N\O            3.486
C/N=C(/C)[N+](=O)[O-]    4.731
O=[N+]([O-])[C@@H]1CCN1  5.065

## C6H6N2O (±0.008 eV)

isomer            relative enthalpy (eV)
N#CC/N=C/C=C/C=O  0.000
N#CC/N=C/C=C\C=O  0.121
N#CC/N=C\C=C\C=O  0.150
N#CC/N=C\C=C/C=O  0.292